## Conformers of CN(C)[C@H]1CC[C@@H]([N+](=O)[O-])CC1, calculated (gas phase, atoms numbered as in the SMILES, hydrogens last, machine-learned potential, ±0.1 kcal/mol)

| conformer | shape | relative energy (kcal/mol) |
| --- | --- | --- |
| 1 | C1-N2-C4-C5 59°; C6-C7-N8-O9 -119°; N2 on C4 axial; N8 on C7 equatorial | 0.00 |
| 2 | C1-N2-C4-C5 -72°; C6-C7-N8-O9 65°; N2 on C4 equatorial; N8 on C7 axial | 1.85 |
| 3 | C1-N2-C4-C5 58°; C6-C7-N8-O9 -117°; N2 on C4 equatorial; N8 on C7 axial | 2.45 |
| 4 | C1-N2-C4-C5 -51°; C6-C7-N8-O9 61°; N2 on C4 axial; N8 on C7 equatorial | 4.63 |
| 5 | C1-N2-C4-C5 167°; C6-C7-N8-O9 -150° | 5.05 |